Computed binding of pairs of molecules (isolated molecules, best geometry found, against the relaxed molecules far apart, machine-learned potential, ±0.1 kcal/mol)

pair: energy gained on contact (kcal/mol); closest contact
C[S@@](=O)CF with COC=O: 6.1; O···H 2.33 Å
CO/C=C/Cl with CF: 3.3; H···F 2.46 Å
[Br-] with O=CC=O: 18.3; Br···C 2.83 Å
C=CC(=O)O with CSC: 7.5; H···S 2.26 Å
COC[C@@H](C)N with C1CO1: 5.1; H···O 2.54 Å
C[SiH2]N with c1ccccc1: 4.0; H···H 2.63 Å
CC(=O)O with N#Cc1ccccc1: 8.8; H···N 1.92 Å
CC(F)F with CF: 3.1; F···H 2.56 Å